Calculated positions (Å), relaxed molecules. Atoms in the order of the SMILES, hydrogens last

**NC/C=C/c1cccc(C(F)F)c1**

atom	x (Å)	y (Å)	z (Å)
N1	-3.384	2.533	-1.545
C2	-3.217	1.705	-0.351
C3	-2.114	0.722	-0.574
C4	-1.053	0.610	0.231
C5	0.073	-0.318	0.071
C6	0.097	-1.328	-0.897
C7	1.198	-2.162	-1.022
C8	2.297	-2.015	-0.180
C9	2.282	-1.018	0.788
C10	3.434	-0.872	1.738
F11	4.591	-1.286	1.157
F12	3.602	0.430	2.090
C13	1.177	-0.183	0.915
H14	-2.557	3.097	-1.690
H15	-4.162	3.169	-1.431
H16	-3.014	2.272	0.564
H17	-4.155	1.166	-0.197
H18	-2.209	0.109	-1.463
H19	-0.990	1.273	1.090
H20	-0.749	-1.466	-1.554
H21	1.202	-2.933	-1.778
H22	3.158	-2.657	-0.283
H23	3.312	-1.442	2.658
H24	1.180	0.596	1.666

**CCCC(=C=O)CCO**

atom	x (Å)	y (Å)	z (Å)
C1	1.956	1.023	2.064
C2	1.047	1.165	0.852
C3	-0.103	0.161	0.888
C4	-1.001	0.237	-0.326
C5	-2.213	0.733	-0.202
O6	-3.285	1.177	-0.083
C7	-0.518	-0.218	-1.686
C8	-0.358	-1.731	-1.746
O9	-1.585	-2.400	-1.533
H10	2.769	1.747	2.038
H11	1.398	1.178	2.987
H12	2.397	0.026	2.106
H13	1.627	1.023	-0.062
H14	0.633	2.173	0.805
H15	0.305	-0.851	0.967
H16	-0.691	0.323	1.795
H17	0.440	0.255	-1.911
H18	-1.223	0.090	-2.458
H19	0.393	-2.059	-1.020
H20	-0.014	-2.028	-2.735
H21	-1.976	-2.026	-0.738